Computed conformers (isolated molecules, atoms numbered as in the SMILES, hydrogens last, ±0.1 kcal/mol)

**Nc1ccc(C/N=C\c2ccc(F)cc2)cc1**

conformer: shape | relative energy (kcal/mol)
- 1: H18-N1-C2-C3 -28°; C4-C5-C6-N7 -149°; C5-C6-N7-C8 104°; N7-C8-C9-C10 -45° | 0.00
- 2: H18-N1-C2-C3 -27°; C4-C5-C6-N7 148°; C5-C6-N7-C8 -104°; N7-C8-C9-C10 -140° | 0.05
- 3: H18-N1-C2-C3 -28°; C4-C5-C6-N7 50°; C5-C6-N7-C8 147°; N7-C8-C9-C10 38° | 0.92
- 4: H18-N1-C2-C3 -157°; C4-C5-C6-N7 62°; C5-C6-N7-C8 88°; N7-C8-C9-C10 76° | 1.74

**O=C(O)/C=N\CC1CC1**

- 1: O1-C2-O3-H10 0°; O1-C2-C4-N5 -20°; C4-N5-C6-C7 110°; N5-C6-C7-C8 -85° | 0.00
- 2: O1-C2-O3-H10 0°; O1-C2-C4-N5 2°; C4-N5-C6-C7 179°; N5-C6-C7-C8 -35° | 0.11
- 3: O1-C2-O3-H10 0°; O1-C2-C4-N5 -10°; C4-N5-C6-C7 -165°; N5-C6-C7-C8 86° | 0.35
- 4: O1-C2-O3-H10 0°; O1-C2-C4-N5 -17°; C4-N5-C6-C7 91°; N5-C6-C7-C8 146° | 0.35

**O=C(O)/C=N/C[C@@H]1CO1**

- 1: O1-C2-O3-H10 180°; O1-C2-C4-N5 179°; C4-N5-C6-C7 -112°; N5-C6-C7-C8 146°; hydrogen bond O3-H···N5 2.05 Å | 0.00
- 2: O1-C2-O3-H10 180°; O1-C2-C4-N5 180°; C4-N5-C6-C7 91°; N5-C6-C7-C8 16°; hydrogen bond O3-H···N5 2.04 Å | 0.22
- 3: O1-C2-O3-H10 -180°; O1-C2-C4-N5 -180°; C4-N5-C6-C7 122°; N5-C6-C7-C8 147°; hydrogen bond O3-H···N5 2.05 Å | 1.03

**O=C(O)/C=N\C[C@@H]1CO1**

- 1: O1-C2-O3-H10 -180°; O1-C2-C4-N5 122°; C4-N5-C6-C7 99°; N5-C6-C7-C8 12°; hydrogen bond O3-H···O9 1.76 Å | 0.00
- 2: O1-C2-O3-H10 -180°; O1-C2-C4-N5 -126°; C4-N5-C6-C7 -102°; N5-C6-C7-C8 140°; hydrogen bond O3-H···O9 1.76 Å | 0.02
- 3: O1-C2-O3-H10 -4°; O1-C2-C4-N5 29°; C4-N5-C6-C7 77°; N5-C6-C7-C8 23° | 0.97
- 4: O1-C2-O3-H10 3°; O1-C2-C4-N5 -33°; C4-N5-C6-C7 -89°; N5-C6-C7-C8 137° | 1.65
- 5: O1-C2-O3-H10 0°; O1-C2-C4-N5 -162°; C4-N5-C6-C7 162°; N5-C6-C7-C8 -98° | 3.27

**O=C(O)/C=N/CCC(=O)O**

- 1: O1-C2-O3-H11 -179°; O1-C2-C4-N5 179°; C4-N5-C6-C7 -116°; N5-C6-C7-C8 71°; C6-C7-C8-O9 14°; hydrogen bond O3-H···N5 2.04 Å | 0.00
- 2: O1-C2-O3-H11 -180°; O1-C2-C4-N5 179°; C4-N5-C6-C7 125°; N5-C6-C7-C8 176°; C6-C7-C8-O9 -1°; hydrogen bond O3-H···N5 2.05 Å | 1.01
- 3: O1-C2-O3-H11 180°; O1-C2-C4-N5 179°; C4-N5-C6-C7 -126°; N5-C6-C7-C8 -57°; C6-C7-C8-O9 126°; hydrogen bond O3-H···N5 2.06 Å | 1.82
- 4: O1-C2-O3-H11 -180°; O1-C2-C4-N5 180°; C4-N5-C6-C7 -180°; N5-C6-C7-C8 179°; C6-C7-C8-O9 -1°; hydrogen bond O3-H···N5 2.04 Å | 2.44
- 5: O1-C2-O3-H11 180°; O1-C2-C4-N5 180°; C4-N5-C6-C7 -121°; N5-C6-C7-C8 80°; C6-C7-C8-O9 123°; hydrogen bond O3-H···N5 2.05 Å | 2.78

**O=C(O)/C=N/CCCl**

- 1: O1-C2-O3-H9 180°; O1-C2-C4-N5 179°; C4-N5-C6-C7 -115°; N5-C6-C7-Cl8 67°; hydrogen bond O3-H···N5 2.05 Å | 0.00
- 2: O1-C2-O3-H9 -180°; O1-C2-C4-N5 -180°; C4-N5-C6-C7 -180°; N5-C6-C7-Cl8 -180°; hydrogen bond O3-H···N5 2.05 Å | 1.97
- 3: O1-C2-O3-H9 0°; O1-C2-C4-N5 -178°; C4-N5-C6-C7 115°; N5-C6-C7-Cl8 -69° | 2.55